Enthalpies of isomers (computed, isolated molecules, 298.15 K):

C8H12N2O2 (±0.2 kcal/mol):

isomer,enthalpy above the lowest of these (kcal/mol)
CC#CCNC(=O)[C@H](N)[C@H]1CO1,0.0
CC#CCNC(=O)[C@H](N)[C@@H]1CO1,0.6

C13H15F3O2 (±0.8 kcal/mol):

isomer,enthalpy above the lowest of these (kcal/mol)
CC(C)(C)COC(=O)c1cccc(C(F)(F)F)c1,0.0
CC(C)(C)c1cccc(C(=O)OCC(F)(F)F)c1,2.6
OCCc1ccc(OC(F)(F)F)c2c1CCCC2,11.1
C=CCCOCOCc1ccc(C(F)(F)F)cc1,45.9

C5H11NS (±0.17 kcal/mol):

isomer,enthalpy above the lowest of these (kcal/mol)
CCC/N=C/CS,0.0
CCC/N=C\CS,4.7

C10H12N2O3 (±0.2 kcal/mol):

isomer,enthalpy above the lowest of these (kcal/mol)
CC(=O)O/C(Cc1ccc(N)cc1)=N\O,0.0
CC(=O)O/C(Cc1ccc(N)cc1)=N/O,0.4

C13H18N5O2P (±0.3 kcal/mol):

isomer,enthalpy above the lowest of these (kcal/mol)
CCc1ncc(O)nc1/C=C(\NO)c1cnn(P(C)C)c1,0.0
CCc1ncc(O)nc1/C=C(/NO)c1cnn(P(C)C)c1,1.8

C8H11NO2 (±0.2 kcal/mol):

isomer,enthalpy above the lowest of these (kcal/mol)
CC(C)[C@H]1C(=O)OC[C@@H]1C#N,0.0
CC(C)[C@H]1C(=O)OC[C@H]1C#N,1.5